**Acidities (computed, gas phase, 298.15 K, ±2 kJ/mol)**

N#CCNC(=O)c1cccc(CO)c1:

ion formed: atom | deprotonation enthalpy (kJ/mol)
- N#CC[N-]C(=O)c1cccc(CO)c1: N | 1402
- N#C[CH-]NC(=O)c1cccc(CO)c1: C | 1468
- N#CCNC(=O)c1cccc(C[O-])c1: O | 1496

NC1CCC(F)C1:

- [NH-]C1CCC(F)C1: N | 1634

COC(=O)C(C)COC(C)=O:

- COC(=O)[C-](C)COC(C)=O: C | 1514
- [CH2-]C(=O)OCC(C)C(=O)OC: C | 1540

Nc1ccc(C2C(=O)NC2Cl)cc1:

- Nc1ccc(C2C(=O)[N-]C2Cl)cc1: N | 1436
- Nc1ccc([C-]2C(=O)NC2Cl)cc1: C | 1462
- [NH-]c1ccc(C2C(=O)NC2Cl)cc1: N | 1500

C#CN1CCC(F)C1:

- [C-]#CN1CCC(F)C1: C | 1587

CC(=O)C1CCCC([N+](=O)[O-])C1:

- CC(=O)C1CCC[C-]([N+](=O)[O-])C1: C | 1472
- [CH2-]C(=O)C1CCCC([N+](=O)[O-])C1: C | 1489
- CC(=O)[C-]1CCCC([N+](=O)[O-])C1: C | 1490

C=CC(O)c1ccc(C#N)cc1:

- C=CC([O-])c1ccc(C#N)cc1: O | 1487

CSCCc1cccc(S)c1:

- CSCCc1cccc([S-])c1: S | 1409

CC1CCC(S)CC1:

- CC1CCC([S-])CC1: S | 1476